**Effects of one substituent, computed (isolated molecules, 298.15 K, ±2 kJ/mol)**

Bond dissociation enthalpy:

substituent,molecule,product,bond dissociation enthalpy (kJ/mol)
amino,CSC(N)C(=O)OCN,CSC(N)C(=O)O[CH]N + [H],413
benzyl,CSC(N)C(=O)OCCc1ccccc1,CSC(N)C(=O)O[CH]Cc1ccccc1 + [H],414
chloro,CSC(N)C(=O)OCCl,CSC(N)C(=O)O[CH]Cl + [H],415
methylsulfonyl,CSC(N)C(=O)OCS(C)(=O)=O,CSC(N)C(=O)O[CH]S(C)(=O)=O + [H],426
fluoro,CSC(N)C(=O)OCF,CSC(N)C(=O)O[CH]F + [H],427

Deprotonation enthalpy:

substituent,molecule,product,deprotonation enthalpy (kJ/mol)
acetyl,CC(=O)COc1cccc(-c2ccccc2)c1,CC(=O)[CH-]Oc1cccc(-c2ccccc2)c1,1486
carboxy,O=C(O)COc1cccc(-c2ccccc2)c1,O=C(O)[CH-]Oc1cccc(-c2ccccc2)c1,1495
methylsulfonyl,CS(=O)(=O)COc1cccc(-c2ccccc2)c1,CS(=O)(=O)[CH-]Oc1cccc(-c2ccccc2)c1,1495
methoxycarbonyl,COC(=O)COc1cccc(-c2ccccc2)c1,COC(=O)[CH-]Oc1cccc(-c2ccccc2)c1,1509
cyano,N#CCOc1cccc(-c2ccccc2)c1,N#C[CH-]Oc1cccc(-c2ccccc2)c1,1514